# Enthalpies of isomers, calculated (gas phase, 298.15 K)

## C11H12O5 (±3 kJ/mol)

isomer,enthalpy above the lowest of these (kJ/mol)
O=C(O)COC(=O)OCCc1ccccc1,0.0
O=C(O)COC(=O)[C@H](O)Cc1ccccc1,7.4
COC(=O)COC(=O)OCc1ccccc1,47.3
COCOC(=O)c1cccc(C(=O)OC)c1,66.2
COc1cc(OC(C)=O)ccc1OC(C)=O,76.7
O=C(OCOc1ccccc1)OC[C@H]1CO1,212.7

## C5H6F3NO2 (±0.9 kJ/mol)

isomer,enthalpy above the lowest of these (kJ/mol)
C/N=C(/C=O)COC(F)(F)F,0.0
C/N=C(\C=O)COC(F)(F)F,16.4

## C15H18N4O2S (±1.3 kJ/mol)

isomer,enthalpy above the lowest of these (kJ/mol)
O=S(=O)(N[C@H]1C[C@@H]2NCCC[C@@H]21)c1ccc2cncnc2c1,0.0
O=S(=O)(N[C@H]1C[C@H]2NCCC[C@H]21)c1ccc2cncnc2c1,8.8
O=S(=O)(N[C@H]1C[C@H]2NCCC[C@@H]21)c1ccc2cncnc2c1,37.5
O=S(=O)(N[C@H]1C[C@@H]2NCCC[C@H]21)c1ccc2cncnc2c1,38.6

## C11H14ClNO2 (±3 kJ/mol)

isomer,enthalpy above the lowest of these (kJ/mol)
COCCNC(=O)Cc1ccc(Cl)cc1,0.0
COc1ccc(CC(=O)N(C)CCl)cc1,15.3
C#C[C@H]1[C@H](C(C)=O)[C@@H]2NCC[C@H](O)[C@]12Cl,231.2